Reaction thermochemistry, calculated (isolated molecules, 298.15 K, machine-learned potential, ±0.6 kcal/mol):

reaction	type	ΔH (kcal/mol)	Gibbs energy of reaction (kcal/mol)
CN(C)COS(=O)(=O)O + chlorine, ClCl ⇌ CN(CCl)COS(=O)(=O)O + hydrogen chloride, Cl	chlorination of a saturated carbon	-31.3	-31.0
COCCOS(=O)(=O)O + methane, C ⇌ CCOS(=O)(=O)O + dimethyl ether, COC	exchange of groups with methane	8.7	5.2
CS(=O)COS(=O)(=O)O + water, O ⇌ CS(=O)CO + O=S(=O)(O)O	hydrolysis of the sulfonate or sulfate	7.6	5.5
N#CCCOS(=O)(=O)O + water, O ⇌ NC(=O)CCOS(=O)(=O)O	addition of water to the C≡N bond	-24.2	-11.7
N#CCOS(=O)(=O)O + water, O ⇌ N#CCO + O=S(=O)(O)O	hydrolysis of the sulfonate or sulfate	1.3	-0.3
NCOS(=O)(=O)O + water, O ⇌ NCO + O=S(=O)(O)O	hydrolysis of the sulfonate or sulfate	7.2	5.5
O=CCOS(=O)(=O)O + hydrogen peroxide, OO ⇌ O=C(O)COS(=O)(=O)O + water, O	oxidation of the C(=O)-H group with hydrogen peroxide	-88.4	-87.1
O=S(=O)(O)OCBr + ammonia, N ⇌ NCOS(=O)(=O)O + hydrogen bromide, Br	exchange of bromine for amino	-8.5	-7.0